Vibrations, computed (isolated molecules, harmonic)

O=C(O)C[C@@H](/C=C/[C@]1(C(=O)O)CN1)c1cn[nH]c1, C11H13N3O4:

Frequencies (harmonic, cm-1): 18, 34, 43, 45, 59, 69, 90, 109, 151, 185, 188, 243, 260, 294, 331, 367, 376, 431, 478, 517, 525, 532, 564, 618, 634, 662, 669, 683, 699, 716, 773, 790, 819, 848, 892, 894, 909, 922, 948, 964, 982, 993, 1014, 1018, 1033, 1069, 1118, 1125, 1138, 1160, 1165, 1181, 1212, 1229, 1246, 1282, 1301, 1306, 1316, 1329, 1342, 1357, 1386, 1399, 1422, 1423, 1429, 1473, 1500, 1503, 1608, 1719, 1799, 1814, 3043, 3046, 3112, 3129, 3167, 3190, 3233, 3260, 3265, 3494, 3689, 3764, 3768
Zero-point energy: 152.8 kcal/mol
Entropy at 298.15 K (vibrations below 60 cm^-1 counted as 60): 562.0 J/(mol K)
Rotational constants (GHz): 0.629, 0.215, 0.189

O=C(O)C[C@@H](/C=C\[C@]1(C(=O)O)CN1)c1cn[nH]c1, C11H13N3O4:

Frequencies (harmonic, cm-1): 13, 24, 39, 52, 54, 76, 93, 103, 136, 192, 204, 254, 285, 294, 335, 392, 401, 446, 460, 518, 519, 530, 602, 610, 619, 631, 661, 692, 708, 737, 753, 780, 799, 834, 878, 892, 898, 918, 950, 966, 968, 998, 1008, 1030, 1062, 1081, 1087, 1121, 1131, 1159, 1168, 1184, 1228, 1240, 1247, 1267, 1289, 1307, 1310, 1347, 1356, 1360, 1390, 1401, 1410, 1422, 1449, 1476, 1502, 1503, 1615, 1706, 1797, 1807, 3066, 3089, 3129, 3131, 3148, 3176, 3233, 3242, 3263, 3482, 3691, 3766, 3772
Zero-point energy: 152.9 kcal/mol
Entropy at 298.15 K (vibrations below 60 cm^-1 counted as 60): 558.0 J/(mol K)
Rotational constants (GHz): 0.587, 0.291, 0.227

O=C(O)CC(F)(F)[C@@]1(S)CN1, C5H7F2NO2S:

Frequencies (harmonic, cm-1): 21, 42, 99, 148, 206, 225, 278, 291, 324, 350, 368, 392, 429, 490, 530, 587, 644, 668, 708, 827, 870, 889, 922, 935, 951, 984, 1081, 1098, 1135, 1140, 1185, 1224, 1243, 1265, 1315, 1330, 1406, 1436, 1453, 1509, 1826, 2684, 3088, 3140, 3146, 3254, 3520, 3770
Zero-point energy: 79.2 kcal/mol
Entropy at 298.15 K (vibrations below 60 cm^-1 counted as 60): 434.1 J/(mol K)
Rotational constants (GHz): 1.319, 0.756, 0.701

O=C(O)C[C@@H](c1nnns1)[C@@H]1OCC[C@@H](Cl)[C@@H]1NC1CCCCC1, C15H23ClN4O3S:

Frequencies (harmonic, cm-1): 13, 24, 32, 40, 48, 60, 62, 80, 93, 119, 135, 155, 159, 178, 200, 210, 239, 271, 283, 295, 307, 339, 360, 386, 396, 441, 460, 490, 503, 519, 536, 556, 570, 601, 609, 632, 641, 653, 666, 679, 711, 724, 760, 773, 777, 802, 853, 866, 885, 893, 903, 910, 921, 934, 958, 967, 991, 1004, 1041, 1056, 1060, 1070, 1082, 1087, 1094, 1109, 1117, 1131, 1132, 1143, 1146, 1163, 1186, 1195, 1206, 1223, 1238, 1254, 1262, 1272, 1273, 1281, 1284, 1307, 1314, 1324, 1333, 1340, 1348, 1365, 1366, 1374, 1379, 1383, 1386, 1392, 1395, 1408, 1416, 1420, 1431, 1458, 1468, 1475, 1492, 1497, 1498, 1508, 1511, 1515, 1521, 1816, 3020, 3021, 3025, 3030, 3033, 3035, 3039, 3042, 3044, 3074, 3076, 3077, 3085, 3088, 3092, 3099, 3102, 3110, 3120, 3127, 3165, 3560, 3768
Zero-point energy: 244.5 kcal/mol
Entropy at 298.15 K (vibrations below 60 cm^-1 counted as 60): 670.0 J/(mol K)
Rotational constants (GHz): 0.294, 0.144, 0.113

O=C(O)C[C@@H](c1nnns1)[C@@H]1OCC[C@H](Cl)[C@@H]1NC1CCCCC1, C15H23ClN4O3S:

Frequencies (harmonic, cm-1): 18, 32, 41, 49, 55, 67, 79, 91, 117, 128, 136, 146, 176, 204, 211, 225, 233, 251, 294, 314, 327, 339, 371, 386, 425, 452, 455, 471, 497, 507, 524, 540, 561, 589, 614, 621, 643, 651, 670, 684, 710, 727, 751, 796, 801, 810, 826, 863, 865, 889, 905, 910, 928, 943, 944, 957, 991, 1009, 1019, 1054, 1056, 1056, 1071, 1076, 1090, 1111, 1115, 1133, 1144, 1164, 1171, 1178, 1197, 1202, 1222, 1253, 1266, 1270, 1274, 1277, 1289, 1292, 1297, 1300, 1316, 1325, 1342, 1344, 1349, 1359, 1366, 1373, 1382, 1387, 1391, 1393, 1404, 1411, 1415, 1422, 1436, 1456, 1463, 1474, 1486, 1491, 1492, 1497, 1506, 1511, 1523, 1804, 2967, 3014, 3017, 3018, 3019, 3025, 3028, 3042, 3048, 3060, 3061, 3076, 3078, 3080, 3085, 3086, 3107, 3116, 3118, 3118, 3123, 3540, 3764
Zero-point energy: 244.6 kcal/mol
Entropy at 298.15 K (vibrations below 60 cm^-1 counted as 60): 659.9 J/(mol K)
Rotational constants (GHz): 0.286, 0.165, 0.127

O=C(O)C[C@@H](c1nnns1)[C@H]1OCC[C@@H](Cl)[C@@H]1NC1CCCCC1, C15H23ClN4O3S:

Frequencies (harmonic, cm-1): 21, 28, 35, 39, 48, 67, 68, 95, 106, 108, 143, 158, 166, 190, 200, 213, 232, 240, 279, 297, 309, 333, 373, 409, 423, 440, 449, 465, 474, 507, 526, 557, 565, 595, 607, 628, 647, 671, 697, 714, 746, 754, 793, 800, 804, 826, 862, 863, 896, 906, 915, 917, 924, 940, 943, 975, 990, 1017, 1026, 1050, 1053, 1069, 1075, 1081, 1094, 1113, 1126, 1130, 1137, 1151, 1157, 1164, 1196, 1212, 1219, 1235, 1243, 1255, 1271, 1278, 1284, 1290, 1294, 1295, 1304, 1334, 1335, 1344, 1352, 1354, 1368, 1372, 1380, 1383, 1387, 1390, 1398, 1405, 1409, 1418, 1426, 1464, 1484, 1487, 1490, 1492, 1494, 1498, 1512, 1518, 1539, 1802, 2973, 2992, 2999, 3005, 3015, 3019, 3020, 3025, 3025, 3056, 3057, 3064, 3076, 3078, 3081, 3084, 3098, 3107, 3122, 3127, 3162, 3508, 3766
Zero-point energy: 244.6 kcal/mol
Entropy at 298.15 K (vibrations below 60 cm^-1 counted as 60): 664.5 J/(mol K)
Rotational constants (GHz): 0.248, 0.160, 0.145